## Calculated reaction energies (isolated molecules, 298.15 K, ±0.6 to 1.2 kcal/mol)

reaction	type	reaction enthalpy (kcal/mol)	ΔG (kcal/mol)
NC(=O)C1(C(=O)Nc2cccc3ccccc23)CCCCC1 + ClCl → NC(=O)C1(C(=O)Nc2cccc3c(Cl)cccc23)CCCCC1 + Cl	chlorination of the aromatic ring	-27.1	-26.1
NC(=O)C1(CC2CCCS2)CCCCC1 + ClCl → NC(=O)C1(CC2CCCS2)CCC(Cl)CC1 + Cl	chlorination of a saturated carbon	-31.3	-30.7
NC(=O)C1(Cl)CCCC(NS(=O)(=O)c2ncccn2)CC1CO + O → N + O=C(O)C1(Cl)CCCC(NS(=O)(=O)c2ncccn2)CC1CO	hydrolysis of the C(=O)-N bond	6.7	6.9
NC(=O)C1(Cl)CCCN1 + ClCl → NC(=O)C1(Cl)CC(Cl)CN1 + Cl	chlorination of a saturated carbon	-28.9	-28.4
NC(=O)C1(Cl)CCCc2c(C(=O)O)cccc21 + CN → CNC(=O)c1cccc2c1CCCC2(Cl)C(N)=O + O	condensation of the acid with methylamine	-6.7	-6.3
NC(=O)C1(N)CCCC1 + O → N + NC1(C(=O)O)CCCC1	hydrolysis of the C(=O)-N bond	2.6	2.7
NC(=O)C1(N)OC1Cl + C → CC1(N)OC1Cl + NC=O	exchange of groups with methane	6.8	4.0
NC(=O)C1(O)CCC1 + ClCl → NC(=O)C1(O)CC(Cl)C1 + Cl	chlorination of a saturated carbon	-32.7	-32.2
NC(=O)C12CCC(C#Cc3nnno3)CC1NNC2 + [H][H] → NC(=O)C12CCC(C=Cc3nnno3)CC1NNC2	hydrogenation of the C#C bond to C=C	-43.2	-33.7
NC(=O)C12CCCCCSC1CC2 + O → N + O=C(O)C12CCCCCSC1CC2	hydrolysis of the C(=O)-N bond	0.9	1.6